## Conformers, computed (gas phase, atoms numbered as in the SMILES, hydrogens last, ±0.1 kcal/mol)

### C=C(CC)CO/C=C/Oc1ccccc1

conformer  shape                                                                                    relative energy (kcal/mol)
1          C1-C2-C3-C4 3°; C1-C2-C5-O6 12°; C2-C5-O6-C7 77°; C5-O6-C7-C8 -3°; C7-C8-O9-C10 128°     0.00
2          C1-C2-C3-C4 1°; C1-C2-C5-O6 -124°; C2-C5-O6-C7 -179°; C5-O6-C7-C8 1°; C7-C8-O9-C10 130°  0.01
3          C1-C2-C3-C4 -1°; C1-C2-C5-O6 123°; C2-C5-O6-C7 178°; C5-O6-C7-C8 3°; C7-C8-O9-C10 133°   0.02
4          C1-C2-C3-C4 122°; C1-C2-C5-O6 131°; C2-C5-O6-C7 177°; C5-O6-C7-C8 2°; C7-C8-O9-C10 129°  0.03

### C=C(CC)CO/C=C\Oc1ccccc1

conformer  shape                                                                                      relative energy (kcal/mol)
1          C1-C2-C3-C4 -1°; C1-C2-C5-O6 133°; C2-C5-O6-C7 -62°; C5-O6-C7-C8 -26°; C7-C8-O9-C10 143°   0.00
2          C1-C2-C3-C4 -1°; C1-C2-C5-O6 132°; C2-C5-O6-C7 -62°; C5-O6-C7-C8 -28°; C7-C8-O9-C10 144°   0.01
3          C1-C2-C3-C4 120°; C1-C2-C5-O6 137°; C2-C5-O6-C7 -63°; C5-O6-C7-C8 -24°; C7-C8-O9-C10 141°  0.02
4          C1-C2-C3-C4 -2°; C1-C2-C5-O6 125°; C2-C5-O6-C7 -68°; C5-O6-C7-C8 174°; C7-C8-O9-C10 141°   0.74
5          C1-C2-C3-C4 113°; C1-C2-C5-O6 2°; C2-C5-O6-C7 -169°; C5-O6-C7-C8 -15°; C7-C8-O9-C10 131°   1.46

### C=CC[C@@H](N)S(C)(=O)=O

conformer  shape                                                                    relative energy (kcal/mol)
1          C1-C2-C3-C4 -108°; C2-C3-C4-N5 66°; C3-C4-N5-H16 -60°; C3-C4-S6-C7 174°  0.00
2          C1-C2-C3-C4 124°; C2-C3-C4-N5 66°; C3-C4-N5-H16 180°; C3-C4-S6-C7 66°    0.32
3          C1-C2-C3-C4 124°; C2-C3-C4-N5 167°; C3-C4-N5-H16 173°; C3-C4-S6-C7 76°   0.53
4          C1-C2-C3-C4 108°; C2-C3-C4-N5 -57°; C3-C4-N5-H16 62°; C3-C4-S6-C7 166°   1.12
5          C1-C2-C3-C4 -125°; C2-C3-C4-N5 62°; C3-C4-N5-H16 175°; C3-C4-S6-C7 66°   1.17